Deprotonation enthalpy by substituent (computed, isolated molecules, 298.15 K, ±0.5 kcal/mol)

substituent: molecule | product | deprotonation enthalpy (kcal/mol)
- hydroxymethyl: O=C(CC(=O)OO)NCCO | O=C(CC(=O)OO)[N-]CCO | 332.3
- ethynyl: C#CCNC(=O)CC(=O)OO | C#CC[N-]C(=O)CC(=O)OO | 333.5
- phenyl: O=C(CC(=O)OO)NCc1ccccc1 | O=C(CC(=O)OO)[N-]Cc1ccccc1 | 334.6
- H: CNC(=O)CC(=O)OO | C[N-]C(=O)CC(=O)OO | 338.6
- amino: NCNC(=O)CC(=O)OO | NC[N-]C(=O)CC(=O)OO | 345.6
- dimethylamino: CN(C)CNC(=O)CC(=O)OO | CN(C)C[N-]C(=O)CC(=O)OO | 347.3
- ethyl: CCCNC(=O)CC(=O)OO | CCC[N-]C(=O)CC(=O)OO | 349.5